Electron affinities of radicals, computed (isolated molecules, 298.15 K, ±0.02 eV):

{"radical": "[O]B(O)C1COC(=O)C1O", "anion": "O=C1OCC(B([O-])O)C1O", "electron_affinity_ev": 4.006}
{"radical": "O=C1OCC(B(O)O)[C]1O", "anion": "O=C1OCC(B(O)O)[C-]1O", "electron_affinity_ev": 1.516}